Electron affinities of radicals (calculated, gas phase, 298.15 K, machine-learned potential, ±0.5 kcal/mol)

radical,anion,electron affinity (kcal/mol)
[CH2]C(=O)OC1CC(=O)N(F)C1,[CH2-]C(=O)OC1CC(=O)N(F)C1,53.9
CC(=O)OC1[CH]C(=O)N(F)C1,CC(=O)OC1[CH-]C(=O)N(F)C1,62.8
COC(=O)[C](CCO)CCC(C)=O,COC(=O)[C-](CCO)CCC(C)=O,50.5
COC(=O)C(CC[O])CCC(C)=O,COC(=O)C(CC[O-])CCC(C)=O,56.5
COC(=O)C(C[CH]C(C)=O)CCO,COC(=O)C(C[CH-]C(C)=O)CCO,53.7
[CH2]C(=O)CCC(CCO)C(=O)OC,[CH2-]C(=O)CCC(CCO)C(=O)OC,46.8
[CH2]C(=O)c1cc(N)ccc1[N+](=O)[O-],[CH2-]C(=O)c1cc(N)ccc1[N+](=O)[O-],51.7
CC(=O)c1cc([NH])ccc1[N+](=O)[O-],CC(=O)c1cc([NH-])ccc1[N+](=O)[O-],71.0
[CH2]C(=O)OCOC(=O)C(O)Br,[CH2-]C(=O)OCOC(=O)C(O)Br,55.9
CC(=O)OCOC(=O)[C](O)Br,CC(=O)OCOC(=O)[C-](O)Br,46.0
[CH2]S(=O)(=O)c1cc(Cl)ccn1,[CH2-]S(=O)(=O)c1cc(Cl)ccn1,57.5
[O]CCc1cn[nH]c1,[O-]CCc1cn[nH]c1,49.1
OCCC1=C[N]N=C1,OCCc1cn[n-]c1,72.5